Conformers, computed (gas phase, atoms numbered as in the SMILES, hydrogens last, machine-learned potential, ±0.1 kcal/mol)

CCCC(=O)/C=C/CC(=O)O

{"conformer": "1", "shape": "C1-C2-C3-C4 -72°; C2-C3-C4-O5 -10°; C3-C4-C6-C7 0°; C6-C7-C8-C9 131°; C7-C8-C9-O10 9°", "delta_e_kcal_per_mol": 0.00}
{"conformer": "2", "shape": "C1-C2-C3-C4 72°; C2-C3-C4-O5 7°; C3-C4-C6-C7 -1°; C6-C7-C8-C9 131°; C7-C8-C9-O10 12°", "delta_e_kcal_per_mol": 0.02}
{"conformer": "3", "shape": "C1-C2-C3-C4 177°; C2-C3-C4-O5 -99°; C3-C4-C6-C7 5°; C6-C7-C8-C9 131°; C7-C8-C9-O10 12°", "delta_e_kcal_per_mol": 0.41}
{"conformer": "4", "shape": "C1-C2-C3-C4 72°; C2-C3-C4-O5 10°; C3-C4-C6-C7 0°; C6-C7-C8-C9 -121°; C7-C8-C9-O10 127°", "delta_e_kcal_per_mol": 0.70}
{"conformer": "5", "shape": "C1-C2-C3-C4 179°; C2-C3-C4-O5 -1°; C3-C4-C6-C7 174°; C6-C7-C8-C9 127°; C7-C8-C9-O10 9°", "delta_e_kcal_per_mol": 0.78}

CCCC(=O)/C=C\CC(=O)O

{"conformer": "1", "shape": "C1-C2-C3-C4 -71°; C2-C3-C4-O5 -12°; C3-C4-C6-C7 152°; C6-C7-C8-C9 94°; C7-C8-C9-O10 103°; hydrogen bond O11-H···O5 1.76 Å", "delta_e_kcal_per_mol": 0.00}
{"conformer": "2", "shape": "C1-C2-C3-C4 -60°; C2-C3-C4-O5 116°; C3-C4-C6-C7 150°; C6-C7-C8-C9 95°; C7-C8-C9-O10 103°; hydrogen bond O11-H···O5 1.76 Å", "delta_e_kcal_per_mol": 0.22}
{"conformer": "3", "shape": "C1-C2-C3-C4 64°; C2-C3-C4-O5 -102°; C3-C4-C6-C7 157°; C6-C7-C8-C9 93°; C7-C8-C9-O10 102°; hydrogen bond O11-H···O5 1.76 Å", "delta_e_kcal_per_mol": 0.63}
{"conformer": "4", "shape": "C1-C2-C3-C4 180°; C2-C3-C4-O5 -1°; C3-C4-C6-C7 -177°; C6-C7-C8-C9 175°; C7-C8-C9-O10 0°", "delta_e_kcal_per_mol": 0.68}
{"conformer": "5", "shape": "C1-C2-C3-C4 -177°; C2-C3-C4-O5 61°; C3-C4-C6-C7 152°; C6-C7-C8-C9 94°; C7-C8-C9-O10 102°; hydrogen bond O11-H···O5 1.76 Å", "delta_e_kcal_per_mol": 1.00}

CCCC(=O)/C=C/CC(=O)OC

{"conformer": "1", "shape": "C1-C2-C3-C4 72°; C2-C3-C4-O5 9°; C3-C4-C6-C7 1°; C6-C7-C8-C9 -129°; C7-C8-C9-O10 -11°", "delta_e_kcal_per_mol": 0.00}
{"conformer": "2", "shape": "C1-C2-C3-C4 178°; C2-C3-C4-O5 -98°; C3-C4-C6-C7 4°; C6-C7-C8-C9 131°; C7-C8-C9-O10 21°", "delta_e_kcal_per_mol": 0.39}
{"conformer": "3", "shape": "C1-C2-C3-C4 -179°; C2-C3-C4-O5 94°; C3-C4-C6-C7 -2°; C6-C7-C8-C9 131°; C7-C8-C9-O10 17°", "delta_e_kcal_per_mol": 0.57}
{"conformer": "4", "shape": "C1-C2-C3-C4 179°; C2-C3-C4-O5 -3°; C3-C4-C6-C7 -174°; C6-C7-C8-C9 -129°; C7-C8-C9-O10 -13°", "delta_e_kcal_per_mol": 0.87}
{"conformer": "5", "shape": "C1-C2-C3-C4 -72°; C2-C3-C4-O5 -8°; C3-C4-C6-C7 174°; C6-C7-C8-C9 127°; C7-C8-C9-O10 9°", "delta_e_kcal_per_mol": 0.87}

CCCC(=O)/C=C\CC1CC1

{"conformer": "1", "shape": "C1-C2-C3-C4 71°; C2-C3-C4-O5 11°; C3-C4-C6-C7 163°; C6-C7-C8-C9 99°; C7-C8-C9-C10 153°", "delta_e_kcal_per_mol": 0.00}
{"conformer": "2", "shape": "C1-C2-C3-C4 179°; C2-C3-C4-O5 -2°; C3-C4-C6-C7 161°; C6-C7-C8-C9 93°; C7-C8-C9-C10 150°", "delta_e_kcal_per_mol": 0.01}
{"conformer": "3", "shape": "C1-C2-C3-C4 -72°; C2-C3-C4-O5 -10°; C3-C4-C6-C7 162°; C6-C7-C8-C9 91°; C7-C8-C9-C10 151°", "delta_e_kcal_per_mol": 0.03}
{"conformer": "4", "shape": "C1-C2-C3-C4 73°; C2-C3-C4-O5 8°; C3-C4-C6-C7 -162°; C6-C7-C8-C9 145°; C7-C8-C9-C10 152°", "delta_e_kcal_per_mol": 0.08}
{"conformer": "5", "shape": "C1-C2-C3-C4 179°; C2-C3-C4-O5 1°; C3-C4-C6-C7 174°; C6-C7-C8-C9 -167°; C7-C8-C9-C10 81°", "delta_e_kcal_per_mol": 0.12}

CCCC(=O)/C=C/CC=O

{"conformer": "1", "shape": "C1-C2-C3-C4 71°; C2-C3-C4-O5 10°; C3-C4-C6-C7 -1°; C6-C7-C8-C9 -129°; C7-C8-C9-O10 -5°", "delta_e_kcal_per_mol": 0.00}
{"conformer": "2", "shape": "C1-C2-C3-C4 72°; C2-C3-C4-O5 7°; C3-C4-C6-C7 -1°; C6-C7-C8-C9 128°; C7-C8-C9-O10 4°", "delta_e_kcal_per_mol": 0.04}
{"conformer": "3", "shape": "C1-C2-C3-C4 61°; C2-C3-C4-O5 -104°; C3-C4-C6-C7 8°; C6-C7-C8-C9 126°; C7-C8-C9-O10 2°", "delta_e_kcal_per_mol": 0.49}
{"conformer": "4", "shape": "C1-C2-C3-C4 -179°; C2-C3-C4-O5 1°; C3-C4-C6-C7 1°; C6-C7-C8-C9 109°; C7-C8-C9-O10 112°", "delta_e_kcal_per_mol": 0.59}
{"conformer": "5", "shape": "C1-C2-C3-C4 -179°; C2-C3-C4-O5 93°; C3-C4-C6-C7 1°; C6-C7-C8-C9 131°; C7-C8-C9-O10 5°", "delta_e_kcal_per_mol": 0.62}

CCCC(=O)/C=C\CC=O

{"conformer": "1", "shape": "C1-C2-C3-C4 72°; C2-C3-C4-O5 7°; C3-C4-C6-C7 -179°; C6-C7-C8-C9 178°; C7-C8-C9-O10 0°", "delta_e_kcal_per_mol": 0.00}
{"conformer": "2", "shape": "C1-C2-C3-C4 72°; C2-C3-C4-O5 10°; C3-C4-C6-C7 -160°; C6-C7-C8-C9 -85°; C7-C8-C9-O10 -121°", "delta_e_kcal_per_mol": 0.53}
{"conformer": "3", "shape": "C1-C2-C3-C4 72°; C2-C3-C4-O5 11°; C3-C4-C6-C7 177°; C6-C7-C8-C9 -68°; C7-C8-C9-O10 -11°", "delta_e_kcal_per_mol": 0.89}
{"conformer": "4", "shape": "C1-C2-C3-C4 64°; C2-C3-C4-O5 -104°; C3-C4-C6-C7 167°; C6-C7-C8-C9 84°; C7-C8-C9-O10 120°", "delta_e_kcal_per_mol": 1.26}